Conformers of N[C@H](C=O)/C=C/c1ccco1 (computed, gas phase, atoms numbered as in the SMILES, hydrogens last, ±0.4 kJ/mol):

| conformer | shape | energy above the lowest (kJ/mol) |
| --- | --- | --- |
| 1 | H12-N1-C2-C3 -145°; N1-C2-C3-O4 11°; N1-C2-C5-C6 7°; C5-C6-C7-C8 -180° | 0.00 |
| 2 | H12-N1-C2-C3 147°; N1-C2-C3-O4 -14°; N1-C2-C5-C6 -124°; C5-C6-C7-C8 -180° | 0.37 |
| 3 | H12-N1-C2-C3 -154°; N1-C2-C3-O4 12°; N1-C2-C5-C6 -131°; C5-C6-C7-C8 -177° | 1.41 |
| 4 | H12-N1-C2-C3 -72°; N1-C2-C3-O4 127°; N1-C2-C5-C6 -133°; C5-C6-C7-C8 180° | 5.04 |